## Effects of one substituent (calculated, isolated molecules, 298.15 K, ±0.4 to 0.9 kcal/mol)

### Bond dissociation enthalpy

| substituent | molecule | product | bond dissociation enthalpy (kcal/mol) |
| --- | --- | --- | --- |
| bromo | CCCC(C)Br | CC[CH]C(C)Br + [H] | 96.2 |
| mercapto | CCCC(C)S | CC[CH]C(C)S + [H] | 97.6 |
| methylthio | CCCC(C)SC | CC[CH]C(C)SC + [H] | 97.8 |
| methylsulfonyl | CCCC(C)S(C)(=O)=O | CC[CH]C(C)S(C)(=O)=O + [H] | 98.1 |
| ethyl | CCCC(C)CC | CC[CH]C(C)CC + [H] | 98.4 |
| acetyl | CCCC(C)C(C)=O | CC[CH]C(C)C(C)=O + [H] | 98.7 |
| cyclopropyl | CCCC(C)C1CC1 | CC[CH]C(C)C1CC1 + [H] | 98.9 |
| benzyl | CCCC(C)Cc1ccccc1 | CC[CH]C(C)Cc1ccccc1 + [H] | 99.1 |
| methyl | CCCC(C)C | CC[CH]C(C)C + [H] | 99.2 |
| trifluoromethyl | CCCC(C)C(F)(F)F | CC[CH]C(C)C(F)(F)F + [H] | 99.3 |
| phenyl | CCCC(C)c1ccccc1 | CC[CH]C(C)c1ccccc1 + [H] | 99.3 |
| hydroperoxy | CCCC(C)OO | CC[CH]C(C)OO + [H] | 99.5 |
| hydroxy | CCCC(C)O | CC[CH]C(C)O + [H] | 99.5 |
| nitrosooxy | CCCC(C)ON=O | CC[CH]C(C)ON=O + [H] | 99.7 |
| sulfooxy | CCCC(C)OS(=O)(=O)O | CC[CH]C(C)OS(=O)(=O)O + [H] | 99.8 |
| carboxy | CCCC(C)C(=O)O | CC[CH]C(C)C(=O)O + [H] | 99.9 |
| nitro | CCCC(C)[N+](=O)[O-] | CC[CH]C(C)[N+](=O)[O-] + [H] | 100.0 |
| carbamoyl | CCCC(C)C(N)=O | CC[CH]C(C)C(N)=O + [H] | 100.0 |
| acetoxy | CCCC(C)OC(C)=O | CC[CH]C(C)OC(C)=O + [H] | 100.1 |
| ethynyl | C#CC(C)CCC | C#CC(C)[CH]CC + [H] | 100.2 |

| substituent | molecule | product | bond dissociation enthalpy (kcal/mol) |
| --- | --- | --- | --- |
| 2-thienyl | NCC(Cl)c1cccs1 | NC[C](Cl)c1cccs1 + [H] | 83.9 |
| dimethylphosphino | CP(C)C(Cl)CN | CP(C)[C](Cl)CN + [H] | 93.7 |
| methoxy | COC(Cl)CN | CO[C](Cl)CN + [H] | 96.2 |
| hydroxy | NCC(O)Cl | NC[C](O)Cl + [H] | 96.9 |
| methyl | CC(Cl)CN | C[C](Cl)CN + [H] | 97.1 |
| methoxymethyl | COCC(Cl)CN | COC[C](Cl)CN + [H] | 97.3 |
| H | NCCCl | NC[CH]Cl + [H] | 98.1 |
| trifluoromethoxy | NCC(Cl)OC(F)(F)F | NC[C](Cl)OC(F)(F)F + [H] | 98.9 |

### Hydrolysis of the C(=O)-O bond with O

| substituent | molecule | product | reaction enthalpy (kcal/mol) |
| --- | --- | --- | --- |
| aminomethyl | CC(C)(C)COC(=O)c1cccc(CN)c1 | CC(C)(C)CO + NCc1cccc(C(=O)O)c1 | 5.1 |
| methyl | Cc1cccc(C(=O)OCC(C)(C)C)c1 | CC(C)(C)CO + Cc1cccc(C(=O)O)c1 | 5.1 |
| ethyl | CCc1cccc(C(=O)OCC(C)(C)C)c1 | CC(C)(C)CO + CCc1cccc(C(=O)O)c1 | 5.1 |
| cyclopropyl | CC(C)(C)COC(=O)c1cccc(C2CC2)c1 | CC(C)(C)CO + O=C(O)c1cccc(C2CC2)c1 | 5.1 |
| tert-butyl | CC(C)(C)COC(=O)c1cccc(C(C)(C)C)c1 | CC(C)(C)CO + CC(C)(C)c1cccc(C(=O)O)c1 | 5.2 |
| H | CC(C)(C)COC(=O)c1ccccc1 | CC(C)(C)CO + O=C(O)c1ccccc1 | 5.2 |
| methoxy | COc1cccc(C(=O)OCC(C)(C)C)c1 | CC(C)(C)CO + COc1cccc(C(=O)O)c1 | 5.2 |
| hydroxymethyl | CC(C)(C)COC(=O)c1cccc(CO)c1 | CC(C)(C)CO + O=C(O)c1cccc(CO)c1 | 5.2 |
| hydroxy | CC(C)(C)COC(=O)c1cccc(O)c1 | CC(C)(C)CO + O=C(O)c1cccc(O)c1 | 5.2 |
| methylthio | CSc1cccc(C(=O)OCC(C)(C)C)c1 | CC(C)(C)CO + CSc1cccc(C(=O)O)c1 | 5.2 |
| vinyl | C=Cc1cccc(C(=O)OCC(C)(C)C)c1 | C=Cc1cccc(C(=O)O)c1 + CC(C)(C)CO | 5.2 |
| mercapto | CC(C)(C)COC(=O)c1cccc(S)c1 | CC(C)(C)CO + O=C(O)c1cccc(S)c1 | 5.3 |
| carbamoyl | CC(C)(C)COC(=O)c1cccc(C(N)=O)c1 | CC(C)(C)CO + NC(=O)c1cccc(C(=O)O)c1 | 5.4 |
| acetyl | CC(=O)c1cccc(C(=O)OCC(C)(C)C)c1 | CC(=O)c1cccc(C(=O)O)c1 + CC(C)(C)CO | 5.4 |
| fluoro | CC(C)(C)COC(=O)c1cccc(F)c1 | CC(C)(C)CO + O=C(O)c1cccc(F)c1 | 5.4 |
| ethynyl | C#Cc1cccc(C(=O)OCC(C)(C)C)c1 | C#Cc1cccc(C(=O)O)c1 + CC(C)(C)CO | 5.4 |
| carboxy | CC(C)(C)COC(=O)c1cccc(C(=O)O)c1 | CC(C)(C)CO + O=C(O)c1cccc(C(=O)O)c1 | 5.5 |
| trifluoromethyl | CC(C)(C)COC(=O)c1cccc(C(F)(F)F)c1 | CC(C)(C)CO + O=C(O)c1cccc(C(F)(F)F)c1 | 5.6 |
| cyano | CC(C)(C)COC(=O)c1cccc(C#N)c1 | CC(C)(C)CO + N#Cc1cccc(C(=O)O)c1 | 5.7 |
| methylsulfonyl | CC(C)(C)COC(=O)c1cccc(S(C)(=O)=O)c1 | CC(C)(C)CO + CS(=O)(=O)c1cccc(C(=O)O)c1 | 5.8 |